Isomers, calculated (gas phase, 298.15 K)

C5H7ClO3 (±1.7 kJ/mol)

isomer                       relative enthalpy (kJ/mol)
O=C(O)[C@@H](Cl)C[C@@H]1CO1  133.8
O=C(/C=C(\O)CO)CCl           99.3
C=C[C@@H](Cl)OC(=O)CO        121.5
O=C(C[C@@H]1CO1)OCCl         171.6
O=C(O)[C@@H]1CO[C@@H](Cl)C1  26.2
COCOC(=O)/C=C/Cl             146.5
CC(=O)[C@@H](Cl)CC(=O)O      0.0
O=C(/C=C/C(O)O)CCl           134.7
COC(=O)[C@@H](Cl)CC=O        79.9
O=C(O)C[C@@H](Cl)[C@@H]1CO1  119.4
O=C(O)[C@@H](O)/C=C/CCl      75.1
COCC(=O)C(=O)CCl             182.5

C8H11FO (±1.9 kJ/mol)

isomer              relative enthalpy (kJ/mol)
CO/C=C/C=C/C=C/CF   81.2
CC(=O)C/C=C/C=C/CF  0.0
OCC/C=C/C=C/C=C\F   50.6
OC/C=C/C=C/C=C/CF   58.0

C8H10N2O4S2 (±3 kJ/mol)

isomer                                     relative enthalpy (kJ/mol)
CSCNS(=O)(=O)c1cccc([N+](=O)[O-])c1        256.1
CSc1cccc(S(=O)(=O)NC[N+](=O)[O-])c1        237.5
NS(=O)(=O)[C@@H]1C[C@@H](C(=O)c2cnco2)CS1  0.0
C=CCS(=O)(=O)CSc1onnc1C(C)=O               228.3

C10H17N3O2S (±1.1 kJ/mol)

isomer                                relative enthalpy (kJ/mol)
CO[C@@]1(C[C@H](C)c2c[nH]nc2S)NCCO1   0.0
CO[C@@]1(C[C@@H](C)c2c[nH]nc2S)NCCO1  6.8

C8H11ClN4 (±2 kJ/mol)

isomer                   relative enthalpy (kJ/mol)
CC(C)(C)c1nnn(C#N)c1CCl  0.0
C#Cn1c(C(C)C)nc(Cl)c1NN  129.2

C12H10Cl2N4O2 (±1.3 kJ/mol)

isomer                              relative enthalpy (kJ/mol)
O=C(Nc1nnon1)c1cccc(CCCl)c1/C=C\Cl  1.8
O=C(Nc1nnon1)c1cccc(CCCl)c1/C=C/Cl  0.0

C12H13N (±1 kJ/mol)

isomer                 relative enthalpy (kJ/mol)
C#CC/C(Cc1ccccc1)=N/C  0.0
C#CC/C(Cc1ccccc1)=N\C  0.5

C7H11BrO2 (±0.8 kJ/mol)

isomer                        relative enthalpy (kJ/mol)
CO[C@@H]1CCC(=O)[C@@H](Br)C1  0.0
CO[C@@H]1CCC(=O)[C@H](Br)C1   4.5